Computed conformers (gas phase, atoms numbered as in the SMILES, hydrogens last, machine-learned potential, ±0.4 kJ/mol)

**CC(C)[C@H]1C=C(B(O)O)C1**

| conformer | shape | energy above the lowest (kJ/mol) |
| --- | --- | --- |
| 1 | C1-C2-C4-C5 67°; C5-C6-B7-O8 -5°; C6-B7-O8-H20 -1°; C6-B7-O9-H21 -180° | 0.0 |
| 2 | C1-C2-C4-C5 66°; C5-C6-B7-O8 -179°; C6-B7-O8-H20 0°; C6-B7-O9-H21 180° | 0.7 |
| 3 | C1-C2-C4-C5 -45°; C5-C6-B7-O8 1°; C6-B7-O8-H20 180°; C6-B7-O9-H21 0° | 5.0 |
| 4 | C1-C2-C4-C5 -46°; C5-C6-B7-O8 179°; C6-B7-O8-H20 0°; C6-B7-O9-H21 0° | 11.3 |

**CS(=O)(=O)C(=O)Cc1ccc(Cl)cc1**

| conformer | shape | energy above the lowest (kJ/mol) |
| --- | --- | --- |
| 1 | C1-S2-C5-O6 7°; S2-C5-C7-C8 109°; C5-C7-C8-C9 88° | 0.0 |
| 2 | C1-S2-C5-O6 8°; S2-C5-C7-C8 105°; C5-C7-C8-C9 82° | 0.0 |
| 3 | C1-S2-C5-O6 11°; S2-C5-C7-C8 105°; C5-C7-C8-C9 -94° | 0.1 |